Reaction thermochemistry (computed, isolated molecules, 298.15 K, from a machine-learned potential, ±0.6 kcal/mol):

reaction: type; heat of reaction (kcal/mol); ΔG (kcal/mol)
CC(OO)C(=O)O + ammonia (N) -> CC(OO)C(N)=O + water (O): reverse of the hydrolysis of the C(=O)-N bond; -2.1; -2.7
CC(OO)C1(Cl)CO1 + hydrogen chloride (Cl) -> CC(OO)C1CO1 + chlorine (ClCl): reverse of the chlorination of a saturated carbon; 29.1; 29.6
CN(C)C(CCl)OO + hydrogen chloride (Cl) -> CC(OO)N(C)C + chlorine (ClCl): reverse of the chlorination of a saturated carbon; 26.0; 25.5
CC(=O)OC(F)(F)F + water (O) -> CC(OO)OC(F)(F)F: reverse of the loss of water from the hydroperoxide; 67.9; 79.7